# Electron affinities of radicals, computed (gas phase, 298.15 K, ±0.6 kcal/mol)

| radical | anion | electron affinity (kcal/mol) |
| --- | --- | --- |
| c1ccc([N]Cc2cc[nH]n2)cc1 | c1ccc([N-]Cc2cc[nH]n2)cc1 | 39.3 |
| c1ccc([N]C2CCCCCCO2)cc1 | c1ccc([N-]C2CCCCCCO2)cc1 | 45.7 |
| c1ccc([N]c2cccc3c[nH]cc23)nc1 | c1ccc([N-]c2cccc3c[nH]cc23)nc1 | 45.7 |
| c1ccc([N]Cc2ccn[nH]2)cc1 | c1ccc([N-]Cc2ccn[nH]2)cc1 | 46.9 |
| C1=c2cccc(Nc3ccccn3)c2=C[N]1 | c1ccc(Nc2cccc3c[n-]cc23)nc1 | 52.4 |
| C1=CC(CNc2ccccc2)=N[N]1 | c1ccc(NCc2cc[n-]n2)cc1 | 75.2 |
| C1=N[N]C(CNc2ccccc2)=C1 | c1ccc(NCc2ccn[n-]2)cc1 | 75.2 |